Calculated reaction enthalpies from bond strengths (gas phase, 298.15 K, bond dissociation enthalpies in kJ/mol, ±2 kJ/mol)

CC(Br)CCS(C)=O + C (methane) → CC(C)CCS(C)=O + Br (hydrogen bromide)
Broken: C-Br in CC(Br)CCS(C)=O 302, C-H in C (methane) 438
Formed: C-C in CC(C)CCS(C)=O 369, Br-H in Br (hydrogen bromide) 365
ΔH = 740 - 734 = 6 kJ/mol

CC(=O)OCC=CCO + Cl (hydrogen chloride) → CC(=O)Cl (acetyl chloride) + OCC=CCO
Broken: C-O in CC(=O)OCC=CCO 424, Cl-H in Cl (hydrogen chloride) 431
Formed: C-Cl in CC(=O)Cl (acetyl chloride) 352, O-H in OCC=CCO 442
ΔH = 855 - 794 = 61 kJ/mol

COC(=O)C1CCN(CO)C1 + C (methane) → CCN1CCC(C(=O)OC)C1 + O (water)
Broken: C-O in COC(=O)C1CCN(CO)C1 377, C-H in C (methane) 438
Formed: C-C in CCN1CCC(C(=O)OC)C1 343, O-H in O (water) 496
ΔH = 815 - 839 = -24 kJ/mol